Conformers, calculated (gas phase, atoms numbered as in the SMILES, hydrogens last, ±0.1 kcal/mol):

C#CC[C@@H](C=C)S/C=C\OC(C)=O

conformer,shape,energy above the lowest (kcal/mol)
1,C2-C3-C4-C5 66°; C3-C4-C5-C6 8°; C3-C4-S7-C8 -67°; C4-S7-C8-C9 158°; C8-C9-O10-C11 -176°,0.00
2,C2-C3-C4-C5 65°; C3-C4-C5-C6 9°; C3-C4-S7-C8 -68°; C4-S7-C8-C9 156°; C8-C9-O10-C11 -179°,0.01
3,C2-C3-C4-C5 -58°; C3-C4-C5-C6 -124°; C3-C4-S7-C8 172°; C4-S7-C8-C9 -165°; C8-C9-O10-C11 -180°,0.09
4,C2-C3-C4-C5 69°; C3-C4-C5-C6 6°; C3-C4-S7-C8 72°; C4-S7-C8-C9 -160°; C8-C9-O10-C11 178°,0.78

O/N=C/c1cc(COc2[nH]c(F)cc2C(F)F)ncn1

conformer,shape,energy above the lowest (kcal/mol)
1,H21-O1-N2-C3 -180°; N2-C3-C4-C5 1°; C5-C6-C7-O8 121°; C6-C7-O8-C9 102°; C7-O8-C9-N10 -58°; hydrogen bond N10-H···N18 2.03 Å,0.00
2,H21-O1-N2-C3 179°; N2-C3-C4-C5 -1°; C5-C6-C7-O8 125°; C6-C7-O8-C9 102°; C7-O8-C9-N10 -63°; hydrogen bond N10-H···N18 2.04 Å,0.02
3,H21-O1-N2-C3 -179°; N2-C3-C4-C5 -2°; C5-C6-C7-O8 -107°; C6-C7-O8-C9 51°; C7-O8-C9-N10 -103°,1.75
4,H21-O1-N2-C3 179°; N2-C3-C4-C5 1°; C5-C6-C7-O8 119°; C6-C7-O8-C9 -54°; C7-O8-C9-N10 115°,2.11
5,H21-O1-N2-C3 180°; N2-C3-C4-C5 1°; C5-C6-C7-O8 -13°; C6-C7-O8-C9 145°; C7-O8-C9-N10 123°,2.99